Electron affinities of radicals, computed (gas phase, 298.15 K, machine-learned potential, ±0.02 eV)

radical,anion,electron affinity (eV)
C#CCC1[N]C1N,C#CCC1[N-]C1N,1.392
[O]Cc1cccnn1,[O-]Cc1cccnn1,2.423
CCC(=O)C=C[CH]C=O,CCC(=O)C=C[CH-]C=O,2.572
[C]#CCC1NC1N,[C-]#CCC1NC1N,3.263